Relaxed molecules, calculated positions (Å). Atoms in the order of the SMILES, hydrogens last

## O=C(O)Cc1ccc(S)o1

atom x y z
O1 -1.223 1.116 1.733
C2 -0.356 0.401 2.155
O3 -0.243 0.068 3.457
C4 0.753 -0.232 1.346
C5 0.548 -0.106 -0.114
C6 1.139 0.645 -1.076
C7 0.464 0.335 -2.297
C8 -0.485 -0.585 -1.985
S9 -1.596 -1.473 -2.984
O10 -0.437 -0.876 -0.649
H11 -0.967 0.514 3.914
H12 0.837 -1.277 1.643
H13 1.686 0.254 1.630
H14 1.947 1.341 -0.932
H15 0.644 0.739 -3.277
H16 -2.713 -0.864 -2.564

Bonds of each atom but hydrogen, with their lengths:
O1: C2 1.200
C2: O1 1.200, O3 1.349, C4 1.512
O3: C2 1.349, H11 0.965
C4: C2 1.512, C5 1.480, H12 1.090, H13 1.090
C5: C4 1.480, C6 1.356, O10 1.360
C6: C5 1.356, C7 1.429, H14 1.076
C7: C6 1.429, C8 1.358, H15 1.075
C8: C7 1.358, S9 1.738, O10 1.368
S9: C8 1.738, H16 1.340
O10: C5 1.360, C8 1.368

## CC(=O)OOC(=O)CS

atom x y z
C1 -1.802 -1.269 -2.091
C2 -1.398 -0.554 -0.840
O3 -1.756 0.514 -0.456
O4 -0.479 -1.343 -0.178
O5 -0.021 -0.677 1.004
C6 0.892 0.292 0.679
O7 1.279 0.521 -0.424
C8 1.256 1.022 1.945
S9 3.002 1.472 1.995
H10 -1.106 -0.987 -2.878
H11 -1.764 -2.347 -1.964
H12 -2.802 -0.947 -2.367
H13 0.621 1.905 1.997
H14 1.049 0.404 2.815
H15 3.027 1.992 0.763

Bonds of each atom but hydrogen, with their lengths:
C1: C2 1.496, H10 1.088, H11 1.086, H12 1.086
C2: C1 1.496, O3 1.190, O4 1.380
O3: C2 1.190
O4: C2 1.380, O5 1.432
O5: O4 1.432, C6 1.370
C6: O5 1.370, O7 1.191, C8 1.506
O7: C6 1.191
C8: C6 1.506, S9 1.804, H13 1.089, H14 1.087
S9: C8 1.804, H15 1.337

## C=COC/C=C/Br

atom x y z
C1 0.741 -0.174 -2.446
C2 0.659 0.802 -1.542
O3 0.232 0.709 -0.259
C4 -0.176 -0.575 0.160
C5 -0.617 -0.523 1.585
C6 -0.605 0.585 2.312
Br7 -1.173 0.611 4.107
H8 1.107 0.074 -3.430
H9 0.465 -1.198 -2.249
H10 0.944 1.819 -1.768
H11 -0.996 -0.929 -0.474
H12 0.653 -1.283 0.049
H13 -0.961 -1.458 2.011
H14 -0.275 1.541 1.944

Bonds of each atom but hydrogen, with their lengths:
C1: C2 1.333, H8 1.079, H9 1.079
C2: C1 1.333, O3 1.355, H10 1.080
O3: C2 1.355, C4 1.411
C4: O3 1.411, C5 1.493, H11 1.095, H12 1.096
C5: C4 1.493, C6 1.325, H13 1.084
C6: C5 1.325, Br7 1.883, H14 1.076
Br7: C6 1.883

C5=C6 E: C4 and Br7 on opposite sides

## CP(C)C1=C[C@@H]1CCl

atom x y z
C1 2.187 1.428 -0.174
P2 0.575 1.141 -1.004
C3 0.873 -0.502 -1.768
C4 -0.391 0.643 0.406
C5 -0.690 0.695 1.675
C6 -1.729 0.058 0.809
C7 -1.923 -1.429 0.835
Cl8 -2.449 -2.044 -0.771
H9 2.099 2.287 0.489
H10 2.938 1.657 -0.928
H11 2.506 0.560 0.402
H12 1.340 -1.197 -1.071
H13 1.521 -0.369 -2.634
H14 -0.075 -0.916 -2.104
H15 -0.455 1.042 2.663
H16 -2.632 0.614 0.566
H17 -2.700 -1.730 1.533
H18 -0.993 -1.937 1.077

Bonds of each atom but hydrogen, with their lengths:
C1: P2 1.836, H9 1.089, H10 1.089, H11 1.089
P2: C1 1.836, C3 1.836, C4 1.780
C3: P2 1.836, H12 1.089, H13 1.090, H14 1.088
C4: P2 1.780, C5 1.305, C6 1.515
C5: C4 1.305, C6 1.495, H15 1.073
C6: C4 1.515, C5 1.495, C7 1.500, H16 1.088
C7: C6 1.500, Cl8 1.798, H17 1.087, H18 1.087
Cl8: C7 1.798

## O=Cc1ccnc(O)c1

atom x y z
O1 -2.420 -2.028 0.780
C2 -1.457 -1.864 0.071
C3 -0.607 -0.647 0.105
C4 -0.885 0.402 0.987
C5 -0.048 1.498 0.966
N6 1.013 1.607 0.147
C7 1.254 0.606 -0.677
O8 2.314 0.710 -1.501
C9 0.477 -0.555 -0.747
H10 -1.149 -2.631 -0.661
H11 -1.728 0.341 1.657
H12 -0.215 2.337 1.627
H13 2.722 1.562 -1.308
H14 0.729 -1.340 -1.445

Bonds of each atom but hydrogen, with their lengths:
O1: C2 1.207
C2: O1 1.207, C3 1.485, H10 1.104
C3: C2 1.485, C4 1.398, C9 1.382
C4: C3 1.398, C5 1.379, H11 1.079
C5: C4 1.379, N6 1.345, H12 1.081
N6: C5 1.345, C7 1.319
C7: N6 1.319, O8 1.347, C9 1.399
O8: C7 1.347, H13 0.964
C9: C3 1.382, C7 1.399, H14 1.080

## C#CC/C(=C/C=C)C(=O)Cc1ccccc1

atom x y z
C1 -3.749 0.404 1.823
C2 -2.704 -0.138 1.565
C3 -1.418 -0.761 1.246
C4 -0.253 0.190 1.413
C5 0.743 -0.118 2.268
C6 1.965 0.620 2.526
C7 2.870 0.168 3.407
C8 -0.236 1.427 0.574
O9 0.351 2.434 0.917
C10 -0.948 1.374 -0.767
C11 -0.305 0.372 -1.697
C12 1.079 0.379 -1.885
C13 1.680 -0.534 -2.743
C14 0.906 -1.466 -3.425
C15 -0.473 -1.480 -3.245
C16 -1.072 -0.567 -2.384
H17 -4.671 0.875 2.059
H18 -1.451 -1.143 0.224
H19 -1.266 -1.622 1.897
H20 0.647 -1.051 2.818
H21 2.124 1.548 2.002
H22 3.782 0.709 3.603
H23 2.709 -0.753 3.953
H24 -1.999 1.120 -0.616
H25 -0.896 2.378 -1.185
H26 1.685 1.104 -1.357
H27 2.752 -0.517 -2.878
H28 1.373 -2.177 -4.093
H29 -1.082 -2.201 -3.773
H30 -2.146 -0.579 -2.246

Bonds of each atom but hydrogen, with their lengths:
C1: C2 1.205, H17 1.062
C2: C1 1.205, C3 1.464
C3: C2 1.464, C4 1.513, H18 1.092, H19 1.090
C4: C3 1.513, C5 1.348, C8 1.495
C5: C4 1.348, C6 1.451, H20 1.087
C6: C5 1.451, C7 1.341, H21 1.078
C7: C6 1.341, H22 1.078, H23 1.083
C8: C4 1.495, O9 1.215, C10 1.519
O9: C8 1.215
C10: C8 1.519, C11 1.511, H24 1.092, H25 1.089
C11: C10 1.511, C12 1.397, C16 1.394
C12: C11 1.397, C13 1.390, H26 1.082
C13: C12 1.390, C14 1.390, H27 1.081
C14: C13 1.390, C15 1.391, H28 1.082
C15: C14 1.391, C16 1.391, H29 1.081
C16: C11 1.394, C15 1.391, H30 1.083

C4=C5 Z: C8 and C6 on the same side

## O[C@@H](F)/C=C\c1ccc(Cl)cc1

atom x y z
O1 1.266 -3.095 1.714
C2 0.431 -2.062 1.343
F3 -0.843 -2.301 1.870
C4 0.987 -0.802 1.907
C5 0.883 0.409 1.348
C6 0.161 0.764 0.117
C7 -1.065 0.190 -0.233
C8 -1.711 0.553 -1.409
C9 -1.133 1.502 -2.240
Cl10 -1.933 1.953 -3.706
C11 0.072 2.106 -1.904
C12 0.704 1.741 -0.725
H13 0.989 -3.894 1.258
H14 0.290 -2.015 0.262
H15 1.550 -0.928 2.823
H16 1.405 1.226 1.832
H17 -1.534 -0.522 0.430
H18 -2.661 0.112 -1.674
H19 0.500 2.852 -2.558
H20 1.641 2.211 -0.458

Bonds of each atom but hydrogen, with their lengths:
O1: C2 1.379, H13 0.961
C2: O1 1.379, F3 1.399, C4 1.488, H14 1.091
F3: C2 1.399
C4: C2 1.488, C5 1.338, H15 1.083
C5: C4 1.338, C6 1.471, H16 1.084
C6: C5 1.471, C7 1.398, C12 1.399
C7: C6 1.398, C8 1.390, H17 1.080
C8: C7 1.390, C9 1.388, H18 1.080
C9: C8 1.388, Cl10 1.730, C11 1.389
Cl10: C9 1.730
C11: C9 1.389, C12 1.387, H19 1.080
C12: C6 1.399, C11 1.387, H20 1.082

C2 [C@@H]: H14, F3, C4 clockwise seen from O1
C4=C5 Z: C2 and C6 on the same side

## COC(=O)N(C(=O)O)N(C)C

atom x y z
C1 -2.951 -1.058 -0.525
O2 -1.541 -0.841 -0.364
C3 -1.227 0.382 0.021
O4 -2.058 1.256 0.221
N5 0.132 0.574 0.176
C6 0.702 1.816 0.600
O7 1.890 1.920 0.719
O8 -0.149 2.795 0.839
N9 0.972 -0.514 -0.092
C10 1.663 -0.994 1.096
C11 1.844 -0.281 -1.234
H12 -3.040 -2.091 -0.836
H13 -3.467 -0.890 0.415
H14 -3.350 -0.389 -1.282
H15 -1.064 2.468 0.668
H16 2.435 -0.308 1.451
H17 2.115 -1.951 0.844
H18 0.932 -1.160 1.884
H19 2.623 0.456 -1.035
H20 2.303 -1.234 -1.490
H21 1.238 0.043 -2.077

Bonds of each atom but hydrogen, with their lengths:
C1: O2 1.436, H12 1.082, H13 1.085, H14 1.086
O2: C1 1.436, C3 1.320
C3: O2 1.320, O4 1.222, N5 1.381
O4: C3 1.222
N5: C3 1.381, C6 1.431, N9 1.400
C6: N5 1.431, O7 1.198, O8 1.319
O7: C6 1.198
O8: C6 1.319, H15 0.987
N9: N5 1.400, C10 1.456, C11 1.456
C10: N9 1.456, H16 1.092, H17 1.088, H18 1.088
C11: N9 1.456, H19 1.091, H20 1.088, H21 1.088